Geometry and vibrations (computed, gas phase, Å, at the energy minimum):

**C=C[C@@H](N/C=C\c1ccc(Cl)cc1)C1CCC1, C15H18ClN**

35
C15H18ClN
H -2.408 3.397 2.313
Cl -0.958 1.148 6.345
H -0.336 2.071 -1.517
N 0.218 0.397 -0.433
H 2.562 -3.792 -1.497
H -3.014 -0.716 -3.242
C -0.715 2.134 1.928
H -1.065 3.449 0.233
H -1.441 0.031 -3.861
C 2.486 -2.926 -2.153
H 0.983 -2.137 -3.542
C 0.063 -0.457 -1.611
C -1.694 2.710 2.749
H 0.490 0.088 -2.459
H -1.930 -1.265 -1.125
C 0.139 0.963 3.883
C 2.407 -1.613 -1.341
C -1.977 -0.470 -3.065
H 0.486 -2.263 -0.534
H 2.750 -0.759 -1.925
H 2.879 -1.583 -0.362
H 0.861 0.300 4.338
H 0.003 -0.081 0.431
C -0.684 2.475 0.506
H 0.358 -3.541 -2.660
C 0.208 1.267 2.528
C -0.286 1.683 -0.507
H -2.541 2.859 4.722
H 3.247 -2.999 -2.925
H 1.023 0.861 1.944
C -0.859 1.532 4.659
C 0.868 -1.722 -1.405
C -1.375 -0.768 -1.915
C -1.776 2.415 4.101
C 1.027 -2.686 -2.601

Frequencies (harmonic, cm-1): 18, 26, 44, 64, 73, 98, 109, 121, 151, 198, 220, 269, 295, 324, 327, 380, 406, 418, 446, 458, 474, 546, 608, 632, 641, 665, 692, 721, 742, 764, 786, 822, 825, 849, 863, 911, 936, 940, 941, 957, 964, 970, 990, 995, 1014, 1032, 1049, 1086, 1116, 1121, 1127, 1154, 1161, 1194, 1199, 1207, 1226, 1229, 1257, 1261, 1271, 1285, 1292, 1301, 1308, 1321, 1332, 1339, 1398, 1425, 1435, 1462, 1482, 1490, 1492, 1517, 1535, 1606, 1642, 1689, 1696, 3019, 3033, 3056, 3061, 3070, 3118, 3123, 3133, 3135, 3144, 3170, 3180, 3187, 3191, 3208, 3210, 3234, 3540
Zero-point energy: 773 kJ/mol
Entropy at 298.15 K (vibrations below 60 cm^-1 counted as 60): 553.0 J/(mol K)
Rotational constants (GHz): 0.760, 0.163, 0.145

**CS(=O)(=O)COC(=O)CN, C4H9NO4S**

19
C4H9NO4S
O 1.097 0.735 1.741
C -0.572 -0.174 -2.804
H 1.066 -1.648 3.149
H 0.806 1.976 -0.099
C 0.114 0.155 1.386
H -1.119 -0.802 -2.106
H -0.545 -1.845 1.381
H -1.199 0.609 -3.219
H -0.750 2.085 -0.992
O -0.598 0.481 0.264
H -0.139 -0.777 -3.598
N 0.095 -1.421 3.319
C 0.011 1.420 -0.595
H -1.581 -0.758 2.267
H 0.101 -0.653 3.976
C -0.537 -1.015 2.088
O 1.589 -0.495 -1.407
S 0.792 0.559 -1.958
O 1.370 1.568 -2.793

Frequencies (harmonic, cm-1): 40, 53, 61, 74, 188, 193, 211, 243, 256, 312, 352, 373, 455, 489, 528, 573, 674, 712, 790, 851, 920, 924, 961, 972, 1015, 1062, 1159, 1171, 1194, 1199, 1267, 1334, 1354, 1390, 1396, 1398, 1452, 1463, 1466, 1467, 1681, 1833, 3061, 3064, 3086, 3106, 3163, 3171, 3178, 3516, 3595
Zero-point energy: 385 kJ/mol
Entropy at 298.15 K (vibrations below 60 cm^-1 counted as 60): 447.6 J/(mol K)
Rotational constants (GHz): 2.690, 0.601, 0.582

**COCC[C@@](N)(O)OC, C5H13NO3**

22
C5H13NO3
H 0.785 -1.563 3.509
H -1.975 0.560 -0.511
C 0.079 0.157 -0.911
H 0.426 -0.210 -4.145
O -0.161 -0.944 1.832
H -2.050 -0.121 1.833
H 0.974 -0.964 0.362
C -1.080 0.028 1.347
H 1.583 -0.755 -2.910
C 0.835 -0.005 -3.161
C -1.211 -0.130 -0.150
O 1.109 -0.723 -0.566
H 1.304 0.983 -3.174
H 0.564 0.200 3.398
H -1.529 -1.141 -0.400
H -0.713 1.029 1.591
C 0.104 -0.773 3.207
N 0.535 1.503 -0.631
O -0.258 -0.052 -2.262
H 1.506 1.591 -0.893
H -0.009 2.176 -1.157
H -0.818 -0.849 3.790

Frequencies (harmonic, cm-1): 42, 82, 93, 154, 200, 212, 246, 263, 289, 332, 366, 401, 470, 522, 544, 555, 640, 790, 834, 853, 961, 995, 1019, 1074, 1090, 1134, 1157, 1173, 1185, 1194, 1220, 1238, 1279, 1295, 1351, 1381, 1428, 1456, 1470, 1478, 1484, 1501, 1503, 1511, 1524, 1527, 1638, 3005, 3009, 3022, 3056, 3067, 3070, 3103, 3123, 3145, 3149, 3512, 3612, 3683
Zero-point energy: 507 kJ/mol
Entropy at 298.15 K (vibrations below 60 cm^-1 counted as 60): 422.8 J/(mol K)
Rotational constants (GHz): 3.645, 0.865, 0.836

**c1cc2c(nn1)[C@@H](N[C@@H]1CCCc3n[nH]cc3N1)CN2, C13H17N7**

37
C13H17N7
H 1.883 -4.541 -3.054
H 0.778 1.381 0.260
C 0.251 0.679 0.925
N -1.085 0.366 0.413
H -0.479 -4.122 -3.763
C 0.201 1.289 2.324
H -0.129 3.069 3.442
N -0.286 -1.670 -1.647
H -1.009 -0.302 -0.350
C 1.698 -0.969 -0.236
C -1.854 2.840 2.200
H -2.192 3.843 2.459
H 0.528 -1.272 1.413
C -2.486 1.655 -1.213
H -2.376 2.140 2.860
C -0.352 2.708 2.437
H -3.745 3.264 -1.788
C 1.314 -3.723 -2.637
C -2.242 2.572 0.788
C -0.008 -3.484 -3.027
C 0.948 -1.836 -1.237
N 3.046 -2.728 -1.107
H 0.182 3.364 1.743
H 1.228 1.286 2.692
N -3.175 2.818 -1.096
H -0.377 0.614 2.963
H 2.048 -0.078 -0.764
H 2.670 -2.466 0.972
N -3.030 3.400 0.104
C -1.867 1.458 0.004
C 2.905 -1.875 0.082
C 1.812 -2.847 -1.698
H 3.809 -1.303 0.267
H 3.620 -3.552 -1.035
H -2.499 1.060 -2.109
N 1.061 -0.526 0.982
N -0.790 -2.513 -2.567

Frequencies (harmonic, cm-1): 25, 44, 58, 90, 109, 154, 183, 192, 221, 239, 259, 313, 319, 364, 386, 398, 409, 445, 469, 505, 505, 523, 546, 564, 594, 633, 654, 666, 693, 718, 741, 758, 784, 798, 838, 847, 847, 875, 908, 910, 945, 958, 970, 977, 989, 1022, 1048, 1067, 1074, 1081, 1092, 1116, 1137, 1152, 1161, 1171, 1195, 1216, 1226, 1241, 1245, 1251, 1281, 1294, 1295, 1317, 1327, 1340, 1356, 1373, 1378, 1389, 1393, 1420, 1451, 1453, 1462, 1474, 1486, 1489, 1495, 1505, 1523, 1527, 1592, 1612, 1638, 1660, 2950, 3017, 3019, 3025, 3026, 3042, 3073, 3086, 3096, 3133, 3188, 3205, 3262, 3439, 3510, 3616, 3699
Zero-point energy: 812 kJ/mol
Entropy at 298.15 K (vibrations below 60 cm^-1 counted as 60): 529.8 J/(mol K)
Rotational constants (GHz): 0.668, 0.208, 0.164

**Oc1cnncc1N[C@@H]1CCOCS1, C8H11N3O2S**

25
C8H11N3O2S
H -1.897 -3.252 2.635
H -1.495 0.102 1.669
C -0.929 -1.728 1.482
C -1.118 -3.045 1.914
H 1.596 2.689 -2.381
H 0.787 2.242 1.018
N 0.598 -3.886 0.648
H 0.647 0.413 -2.537
H -0.622 1.642 -2.547
H -1.337 -0.174 -1.109
H 1.966 1.771 -0.917
C 0.080 -1.521 0.551
H 1.314 -0.315 -0.442
C 0.044 2.817 0.459
N -0.393 -4.082 1.521
C -0.545 0.485 -0.751
O 0.569 3.272 -0.755
C 0.804 -2.662 0.188
O -1.722 -0.782 2.010
H 1.617 -2.569 -0.525
N 0.430 -0.257 0.042
S -1.418 1.768 0.229
C 1.156 2.222 -1.504
H -0.275 3.682 1.033
C 0.141 1.169 -1.931

Frequencies (harmonic, cm-1): 28, 57, 111, 131, 189, 202, 230, 281, 327, 382, 401, 412, 441, 486, 498, 551, 579, 607, 622, 638, 692, 722, 736, 775, 812, 847, 904, 916, 933, 939, 968, 1004, 1016, 1040, 1074, 1134, 1145, 1201, 1228, 1247, 1257, 1294, 1297, 1314, 1319, 1328, 1342, 1351, 1385, 1413, 1422, 1475, 1481, 1493, 1506, 1517, 1619, 1645, 2996, 3030, 3035, 3055, 3112, 3123, 3147, 3151, 3195, 3543, 3553
Zero-point energy: 520 kJ/mol
Entropy at 298.15 K (vibrations below 60 cm^-1 counted as 60): 453.6 J/(mol K)
Rotational constants (GHz): 1.449, 0.366, 0.313

**N#Cc1ccc2cccc(NS(=O)(=O)c3ccncc3)c2c1, C16H11N3O2S**

33
C16H11N3O2S
C 2.450 -0.311 0.673
C 1.135 -0.713 0.740
C -1.759 1.943 2.289
C -1.230 -0.213 1.342
N -1.672 -1.475 0.856
H -0.126 3.276 2.633
H -1.059 -2.262 1.015
S -2.386 -1.574 -0.628
H 0.173 1.906 -2.896
C -2.159 0.672 1.828
C 0.544 1.417 1.771
H 2.201 2.761 2.084
C -1.153 -0.959 -1.732
C 0.151 0.140 1.288
C -0.241 -1.831 -2.311
H 0.868 -1.679 0.337
C 0.784 -1.278 -3.071
O -2.557 -2.966 -0.867
H 3.887 1.245 1.107
C 2.849 0.954 1.169
H -1.741 1.100 -1.507
N 0.935 0.034 -3.268
H 1.521 -1.918 -3.537
H -2.505 2.626 2.668
H -0.331 -2.899 -2.176
C -1.032 0.408 -1.936
C 1.911 1.790 1.708
C -0.437 2.305 2.272
N 4.191 -1.893 -0.417
O -3.469 -0.651 -0.639
H -3.198 0.380 1.843
C 3.418 -1.183 0.074
C 0.035 0.848 -2.713

Frequencies (harmonic, cm-1): 21, 26, 52, 68, 75, 105, 132, 176, 183, 195, 225, 266, 296, 313, 341, 378, 391, 408, 418, 439, 451, 492, 515, 533, 549, 553, 570, 579, 604, 639, 670, 680, 685, 734, 749, 758, 771, 799, 831, 845, 866, 891, 897, 902, 929, 941, 985, 987, 999, 1003, 1007, 1061, 1088, 1098, 1099, 1129, 1166, 1180, 1205, 1216, 1226, 1237, 1253, 1275, 1293, 1329, 1348, 1384, 1410, 1414, 1434, 1445, 1479, 1493, 1514, 1545, 1608, 1620, 1622, 1644, 1675, 2280, 3181, 3186, 3187, 3189, 3205, 3205, 3211, 3215, 3215, 3222, 3572
Zero-point energy: 636 kJ/mol
Entropy at 298.15 K (vibrations below 60 cm^-1 counted as 60): 562.3 J/(mol K)
Rotational constants (GHz): 0.346, 0.289, 0.203